Bond strengths (computed, gas phase, 298.15 K, from a machine-learned potential, ±2 kJ/mol)

[N-]=[N+]=NCCCCCO

bond	radicals formed	bond dissociation enthalpy (kJ/mol)
O-H	[N-]=[N+]=NCCCCC[O] + [H]	439.6
C-H	[N-]=[N+]=NC[CH]CCCO + [H]	415.9
C-H	[N-]=[N+]=NCC[CH]CCO + [H]	411.7
C-H	[N-]=[N+]=NCCC[CH]CO + [H]	410.2
C-H	[N-]=[N+]=NCCCC[CH]O + [H]	398.5
C-O	[CH2]CCCCN=[N+]=[N-] + [OH]	394.5
C-H	[N-]=[N+]=N[CH]CCCCO + [H]	381.5
C-C	[CH2]CN=[N+]=[N-] + [CH2]CCO	378.3
C-C	[CH2]CCN=[N+]=[N-] + [CH2]CO	375.5
C-C	[CH2]CCCN=[N+]=[N-] + [CH2]O	361.9
C-C	[CH2]N=[N+]=[N-] + [CH2]CCCO	342.1
C-N	[N]=[N+]=[N-] + [CH2]CCCCO	304.5

O=C(O)CC1CCC1

bond	radicals formed	bond dissociation enthalpy (kJ/mol)
O-H	[O]C(=O)CC1CCC1 + [H]	458.2
C-O	O=[C]CC1CCC1 + [OH]	457.3
C-H	O=C(O)CC1[CH]CC1 + [H]	420.3
C-H	O=C(O)CC1C[CH]C1 + [H]	418.7
C-H	O=C(O)C[C]1CCC1 + [H]	413.3
C-H	O=C(O)[CH]C1CCC1 + [H]	390.1
C-C	O=[C]O + [CH2]C1CCC1	386.2
C-C	[CH2]C(=O)O + [CH]1CCC1	364.7

c1ccc2c(c1)OCS2

bond	radicals formed	bond dissociation enthalpy (kJ/mol)
C-H	[c]1cccc2c1OCS2 + [H]	480.3
C-H	[c]1cccc2c1SCO2 + [H]	475.2
C-H	[c]1ccc2c(c1)SCO2 + [H]	474.9
C-H	[c]1ccc2c(c1)OCS2 + [H]	473.6
C-H	[CH]1Oc2ccccc2S1 + [H]	372.8

C#CC1CC1S(N)(=O)=O

bond	radicals formed	bond dissociation enthalpy (kJ/mol)
C-C	[C]#C + NS(=O)(=O)C1[CH]C1	560.3
C-H	[C]#CC1CC1S(N)(=O)=O + [H]	554.7
C-H	C#CC1[CH]C1S(N)(=O)=O + [H]	464.3
C-H	C#CC1C[C]1S(N)(=O)=O + [H]	459.1
N-H	C#CC1CC1S([NH])(=O)=O + [H]	444.8
C-H	C#C[C]1CC1S(N)(=O)=O + [H]	418.3
C-S	C#CC1[CH]C1 + N[S](=O)=O	355.2
N-S	C#CC1CC1[S](=O)=O + [NH2]	329.1

CC(=O)Nc1nncs1

bond	radicals formed	bond dissociation enthalpy (kJ/mol)
C-N	CC([NH])=O + [c]1nncs1	479.4
C-H	CC(=O)Nc1nn[c]s1 + [H]	473.7
N-H	CC(=O)[N]c1nncs1 + [H]	416.4
C-H	[CH2]C(=O)Nc1nncs1 + [H]	410.1
C-C	[CH3] + O=[C]Nc1nncs1	382.9
C-N	C[C]=O + [NH]c1nncs1	355.1

O=C(O)C=CC1CO1

bond	radicals formed	bond dissociation enthalpy (kJ/mol)
C-H	O=C(O)[C]=CC1CO1 + [H]	473.0
C-H	O=C(O)C=[C]C1CO1 + [H]	464.5
O-H	[O]C(=O)C=CC1CO1 + [H]	459.3
C-O	O=[C]C=CC1CO1 + [OH]	457.5
C-C	[CH]=CC(=O)O + [CH]1CO1	456.5
C-C	O=[C]O + [CH]=CC1CO1	442.0
C-H	O=C(O)C=CC1[CH]O1 + [H]	433.7
C-H	O=C(O)C=C[C]1CO1 + [H]	372.6